# Electron affinities of radicals (calculated, isolated molecules, 298.15 K, machine-learned potential, ±1.9 kJ/mol)

radical: anion | electron affinity (kJ/mol)
[NH]c1cscc1[N+](=O)[O-]: [NH-]c1cscc1[N+](=O)[O-] | 215
COOC(=O)[CH]C(=O)O: COOC(=O)[CH-]C(=O)O | 323
COOC(=O)CC([O])=O: COOC(=O)CC(=O)[O-] | 388
[CH2]C(=O)SCN(C)C: [CH2-]C(=O)SCN(C)C | 215
[CH2]C(=O)C=CC: [CH2-]C(=O)C=CC | 184
[NH]Cc1cc(=O)cco1: [NH-]Cc1cc(=O)cco1 | 143
[O]Cc1csc(O)n1: [O-]Cc1csc(O)n1 | 215
[O]c1nc(CO)cs1: [O-]c1nc(CO)cs1 | 276
[CH2]C(=O)OOC(C)=O: [CH2-]C(=O)OOC(C)=O | 233
[NH]Cc1nocc1F: [NH-]Cc1nocc1F | 127